Distorted molecules: computed positions (Å), relaxed positions (Å), forces (kJ/mol/Å, ±0.9) and work on the way back, half of force times distance (kJ/mol); atoms in the order of the SMILES, hydrogens last

CC(=O)CC[C@@H](CCl)C(=O)O:

Positions:
C1 -2.925 -0.127 1.248
C2 -1.565 0.469 1.092
O3 -1.450 1.737 0.900
C4 -0.393 -0.454 1.279
C5 0.949 0.133 0.802
C6 1.060 0.438 -0.683
C7 2.271 0.911 -1.046
Cl8 2.405 1.447 -2.856
C9 0.764 -0.887 -1.471
O10 1.717 -1.737 -1.431
O11 -0.311 -1.068 -2.038
H12 -3.738 0.631 1.333
H13 -3.112 -0.674 0.314
H14 -2.947 -0.804 2.076
H15 -0.500 -1.424 0.771
H16 -0.271 -0.681 2.293
H17 1.179 1.026 1.278
H18 1.700 -0.506 1.074
H19 0.161 1.149 -1.015
H20 2.466 1.921 -0.551
H21 3.166 0.241 -0.878
H22 -0.467 -1.845 -2.463

Relaxed positions:
C1 -2.924 -0.110 1.221
C2 -1.554 0.499 1.107
O3 -1.390 1.683 0.911
C4 -0.382 -0.451 1.257
C5 0.939 0.143 0.796
C6 0.990 0.405 -0.716
C7 2.332 1.010 -1.077
Cl8 2.407 1.427 -2.811
C9 0.810 -0.903 -1.447
O10 1.629 -1.782 -1.489
O11 -0.405 -1.011 -2.021
H12 -3.674 0.670 1.315
H13 -3.121 -0.696 0.322
H14 -2.976 -0.792 2.069
H15 -0.613 -1.384 0.737
H16 -0.327 -0.711 2.318
H17 1.104 1.089 1.310
H18 1.753 -0.534 1.060
H19 0.191 1.088 -0.996
H20 2.497 1.928 -0.522
H21 3.136 0.306 -0.886
H22 -0.423 -1.873 -2.455

Forces:
C1 -66.7 72.8 -97.3
C2 -28.9 435.8 -1.2
O3 10.0 -439.8 49.3
C4 110.5 53.8 -221.8
C5 -185.2 38.2 -97.7
C6 -861.2 -224.3 -101.4
C7 690.1 411.0 -149.7
Cl8 -26.8 -63.8 112.8
C9 847.6 -178.4 308.0
O10 -296.6 183.6 -40.0
O11 -457.4 372.5 -25.1
H12 86.6 -42.1 4.7
H13 -7.5 -20.6 26.8
H14 -9.3 -53.3 41.7
H15 -49.7 25.5 11.1
H16 -14.4 -26.7 164.2
H17 1.8 176.7 112.5
H18 183.5 -186.0 48.1
H19 194.1 -103.1 89.1
H20 -6.1 -137.3 -42.3
H21 -120.7 60.4 -24.6
H22 6.3 -354.7 -167.0

Work:
C1 1.9
C2 6.4
O3 12.4
C4 3.1
C5 1.4
C6 35.5
C7 43.7
Cl8 3.1
C9 24.6
O10 10.1
O11 31.9
H12 1.9
H13 0.4
H14 -0.3
H15 3.1
H16 2.9
H17 7.3
H18 7.1
H19 6.9
H20 -1.2
H21 3.9
H22 4.4

Sum of the work: 210.6 kJ/mol. Energy above the relaxed shape: 204.9 kJ/mol

CO[C@@H](C[S@](C)=O)C(=O)O:

Positions:
C1 0.246 2.578 -1.382
O2 0.425 1.153 -1.085
C3 -0.816 0.833 -0.233
C4 -0.714 -0.913 -0.144
S5 1.037 -1.461 -0.274
C6 0.448 -3.150 0.294
O7 1.715 -0.741 0.843
C8 -0.639 1.480 1.290
O9 -1.457 2.098 1.507
O10 0.628 1.219 1.703
H11 1.129 2.652 -2.183
H12 -0.590 2.625 -1.931
H13 0.564 2.954 -0.397
H14 -1.838 1.039 -0.559
H15 -1.217 -1.158 0.849
H16 -1.281 -1.116 -1.004
H17 1.549 -3.791 0.355
H18 0.135 -3.159 1.328
H19 -0.153 -3.490 -0.467
H20 1.076 0.491 1.366

Relaxed positions:
C1 0.322 2.453 -1.382
O2 0.280 1.060 -1.118
C3 -0.748 0.711 -0.223
C4 -0.746 -0.812 -0.115
S5 0.935 -1.475 -0.263
C6 0.520 -3.129 0.287
O7 1.736 -0.880 0.851
C8 -0.612 1.413 1.140
O9 -1.522 2.073 1.572
O10 0.539 1.286 1.783
H11 1.108 2.607 -2.114
H12 -0.632 2.796 -1.787
H13 0.552 3.019 -0.477
H14 -1.718 1.043 -0.605
H15 -1.172 -1.145 0.831
H16 -1.306 -1.251 -0.941
H17 1.445 -3.699 0.284
H18 0.116 -3.076 1.296
H19 -0.194 -3.574 -0.405
H20 1.100 0.577 1.386

Forces:
C1 695.7 -269.1 -13.0
O2 -397.2 -40.5 96.0
C3 394.9 -399.8 117.4
C4 -7.0 405.0 144.1
S5 -218.0 -33.1 92.3
C6 629.2 -17.2 148.6
O7 73.1 -133.7 -35.6
C8 1537.5 -1312.5 -1002.7
O9 -1441.3 1237.5 750.6
O10 -325.3 508.0 371.7
H11 -162.5 73.5 175.5
H12 -333.9 132.0 -96.5
H13 -100.5 141.5 -84.2
H14 46.0 49.7 -70.2
H15 80.0 -21.9 -135.3
H16 -60.5 -115.2 -97.3
H17 -305.9 141.3 -46.0
H18 -63.7 28.6 -8.4
H19 -145.9 -101.2 -131.3
H20 105.4 -272.9 -175.7

Work:
C1 43.3
O2 29.1
C3 38.4
C4 22.7
S5 11.9
C6 22.0
O7 9.9
C8 139.9
O9 55.8
O10 46.4
H11 6.1
H12 11.3
H13 8.6
H14 4.5
H15 2.9
H16 5.5
H17 24.0
H18 1.9
H19 3.2
H20 -12.2

Sum of the work: 474.9 kJ/mol. Energy above the relaxed shape: 495.6 kJ/mol